## Calculated bond lengths and angles (gas phase, atoms numbered as in the SMILES, hydrogens last)

### CCc1nc[nH]c1OC[C@H]1CCC[C@@H](/C=N/c2csnn2)N1

{"bond": "C1-C2", "length_angstrom": 1.526}
{"bond": "C2-C3", "length_angstrom": 1.489}
{"bond": "C3:N4", "length_angstrom": 1.383}
{"bond": "N4:C5", "length_angstrom": 1.310}
{"bond": "C5:N6", "length_angstrom": 1.360}
{"bond": "N6:C7", "length_angstrom": 1.378}
{"bond": "C7-O8", "length_angstrom": 1.354}
{"bond": "O8-C9", "length_angstrom": 1.436}
{"bond": "C9-C10", "length_angstrom": 1.508}
{"bond": "C10-C11", "length_angstrom": 1.521}
{"bond": "C11-C12", "length_angstrom": 1.524}
{"bond": "C12-C13", "length_angstrom": 1.524}
{"bond": "C13-C14", "length_angstrom": 1.528}
{"bond": "C14-C15", "length_angstrom": 1.494}
{"bond": "C15=N16", "length_angstrom": 1.276}
{"bond": "N16-C17", "length_angstrom": 1.399}
{"bond": "C17:C18", "length_angstrom": 1.373}
{"bond": "C18:S19", "length_angstrom": 1.681}
{"bond": "S19:N20", "length_angstrom": 1.691}
{"bond": "N20:N21", "length_angstrom": 1.282}
{"bond": "C14-N22", "length_angstrom": 1.461}
{"bond": "C7:C3", "length_angstrom": 1.365}
{"bond": "N22-C10", "length_angstrom": 1.459}
{"bond": "N21:C17", "length_angstrom": 1.371}

{"angle": "C1-C2-C3", "value_degrees": 112.3}
{"angle": "C2-C3-N4", "value_degrees": 122.3}
{"angle": "C2-C3-C7", "value_degrees": 128.6}
{"angle": "N4-C3-C7", "value_degrees": 109.1}
{"angle": "C3-N4-C5", "value_degrees": 106.0}
{"angle": "N4-C5-N6", "value_degrees": 111.9}
{"angle": "C5-N6-C7", "value_degrees": 106.4}
{"angle": "N6-C7-O8", "value_degrees": 121.1}
{"angle": "N6-C7-C3", "value_degrees": 106.6}
{"angle": "O8-C7-C3", "value_degrees": 132.3}
{"angle": "C7-O8-C9", "value_degrees": 113.4}
{"angle": "O8-C9-C10", "value_degrees": 107.7}
{"angle": "C9-C10-C11", "value_degrees": 110.9}
{"angle": "C9-C10-N22", "value_degrees": 108.5}

### C[Si](C)(C)/C=N\C(=O)CC(N)=O

{"bond": "C1-Si2", "length_angstrom": 1.864}
{"bond": "Si2-C3", "length_angstrom": 1.864}
{"bond": "Si2-C4", "length_angstrom": 1.861}
{"bond": "Si2-C5", "length_angstrom": 1.908}
{"bond": "C5=N6", "length_angstrom": 1.279}
{"bond": "N6-C7", "length_angstrom": 1.391}
{"bond": "C7=O8", "length_angstrom": 1.216}
{"bond": "C7-C9", "length_angstrom": 1.512}
{"bond": "C9-C10", "length_angstrom": 1.522}
{"bond": "C10-N11", "length_angstrom": 1.353}
{"bond": "C10=O12", "length_angstrom": 1.216}

{"angle": "C1-Si2-C3", "value_degrees": 110.7}
{"angle": "C1-Si2-C4", "value_degrees": 111.4}
{"angle": "C1-Si2-C5", "value_degrees": 110.0}
{"angle": "C3-Si2-C4", "value_degrees": 111.2}
{"angle": "C3-Si2-C5", "value_degrees": 105.3}
{"angle": "C4-Si2-C5", "value_degrees": 108.0}
{"angle": "Si2-C5-N6", "value_degrees": 128.2}
{"angle": "C5-N6-C7", "value_degrees": 122.2}
{"angle": "N6-C7-O8", "value_degrees": 122.0}
{"angle": "N6-C7-C9", "value_degrees": 113.5}
{"angle": "O8-C7-C9", "value_degrees": 124.3}
{"angle": "C7-C9-C10", "value_degrees": 116.6}
{"angle": "C9-C10-N11", "value_degrees": 115.8}
{"angle": "C9-C10-O12", "value_degrees": 120.3}

### O/N=C(/C[C@H]1CO1)C(F)(F)F

{"bond": "O1-N2", "length_angstrom": 1.386}
{"bond": "N2=C3", "length_angstrom": 1.278}
{"bond": "C3-C4", "length_angstrom": 1.499}
{"bond": "C4-C5", "length_angstrom": 1.508}
{"bond": "C5-C6", "length_angstrom": 1.461}
{"bond": "C6-O7", "length_angstrom": 1.432}
{"bond": "C3-C8", "length_angstrom": 1.519}
{"bond": "C8-F9", "length_angstrom": 1.330}
{"bond": "C8-F10", "length_angstrom": 1.332}
{"bond": "C8-F11", "length_angstrom": 1.339}
{"bond": "O7-C5", "length_angstrom": 1.423}

{"angle": "O1-N2-C3", "value_degrees": 113.1}
{"angle": "N2-C3-C4", "value_degrees": 117.5}
{"angle": "N2-C3-C8", "value_degrees": 122.6}
{"angle": "C4-C3-C8", "value_degrees": 119.9}
{"angle": "C3-C4-C5", "value_degrees": 111.7}
{"angle": "C4-C5-C6", "value_degrees": 122.1}
{"angle": "C4-C5-O7", "value_degrees": 115.3}
{"angle": "C6-C5-O7", "value_degrees": 59.5}
{"angle": "C5-C6-O7", "value_degrees": 58.9}
{"angle": "C6-O7-C5", "value_degrees": 61.5}
{"angle": "C3-C8-F9", "value_degrees": 112.0}
{"angle": "C3-C8-F10", "value_degrees": 111.9}
{"angle": "C3-C8-F11", "value_degrees": 110.3}
{"angle": "F9-C8-F10", "value_degrees": 108.3}

### O/N=C(\C[C@H]1CO1)C(F)(F)F

{"bond": "O1-N2", "length_angstrom": 1.390}
{"bond": "N2=C3", "length_angstrom": 1.275}
{"bond": "C3-C4", "length_angstrom": 1.499}
{"bond": "C4-C5", "length_angstrom": 1.509}
{"bond": "C5-C6", "length_angstrom": 1.460}
{"bond": "C6-O7", "length_angstrom": 1.433}
{"bond": "C3-C8", "length_angstrom": 1.506}
{"bond": "C8-F9", "length_angstrom": 1.321}
{"bond": "C8-F10", "length_angstrom": 1.342}
{"bond": "C8-F11", "length_angstrom": 1.340}
{"bond": "O7-C5", "length_angstrom": 1.424}

{"angle": "O1-N2-C3", "value_degrees": 111.0}
{"angle": "N2-C3-C4", "value_degrees": 126.5}
{"angle": "N2-C3-C8", "value_degrees": 115.3}
{"angle": "C4-C3-C8", "value_degrees": 118.2}
{"angle": "C3-C4-C5", "value_degrees": 111.6}
{"angle": "C4-C5-C6", "value_degrees": 121.0}
{"angle": "C4-C5-O7", "value_degrees": 114.9}
{"angle": "C6-C5-O7", "value_degrees": 59.6}
{"angle": "C5-C6-O7", "value_degrees": 58.9}
{"angle": "C6-O7-C5", "value_degrees": 61.5}
{"angle": "C3-C8-F9", "value_degrees": 113.8}
{"angle": "C3-C8-F10", "value_degrees": 109.9}
{"angle": "C3-C8-F11", "value_degrees": 110.1}
{"angle": "F9-C8-F10", "value_degrees": 108.0}

### CC(C)(C)[C@H]1N[C@H](Nc2ccsc2)C[C@@H]1C(F)F

{"bond": "C1-C2", "length_angstrom": 1.528}
{"bond": "C2-C3", "length_angstrom": 1.529}
{"bond": "C2-C4", "length_angstrom": 1.530}
{"bond": "C2-C5", "length_angstrom": 1.541}
{"bond": "C5-N6", "length_angstrom": 1.479}
{"bond": "N6-C7", "length_angstrom": 1.452}
{"bond": "C7-N8", "length_angstrom": 1.455}
{"bond": "N8-C9", "length_angstrom": 1.398}
{"bond": "C9:C10", "length_angstrom": 1.429}
{"bond": "C10:C11", "length_angstrom": 1.362}
{"bond": "C11:S12", "length_angstrom": 1.708}
{"bond": "S12:C13", "length_angstrom": 1.717}
{"bond": "C7-C14", "length_angstrom": 1.530}
{"bond": "C14-C15", "length_angstrom": 1.532}
{"bond": "C15-C16", "length_angstrom": 1.509}
{"bond": "C16-F17", "length_angstrom": 1.363}
{"bond": "C16-F18", "length_angstrom": 1.365}
{"bond": "C15-C5", "length_angstrom": 1.553}
{"bond": "C13:C9", "length_angstrom": 1.372}

{"angle": "C1-C2-C3", "value_degrees": 109.1}
{"angle": "C1-C2-C4", "value_degrees": 108.3}
{"angle": "C1-C2-C5", "value_degrees": 109.2}
{"angle": "C3-C2-C4", "value_degrees": 109.3}
{"angle": "C3-C2-C5", "value_degrees": 112.1}
{"angle": "C4-C2-C5", "value_degrees": 108.9}
{"angle": "C2-C5-N6", "value_degrees": 112.1}
{"angle": "C2-C5-C15", "value_degrees": 115.3}
{"angle": "N6-C5-C15", "value_degrees": 106.5}
{"angle": "C5-N6-C7", "value_degrees": 108.2}
{"angle": "N6-C7-N8", "value_degrees": 107.1}
{"angle": "N6-C7-C14", "value_degrees": 105.7}
{"angle": "N8-C7-C14", "value_degrees": 110.6}
{"angle": "C7-N8-C9", "value_degrees": 118.0}

### CC(C)(C)[C@H]1N[C@@H](Nc2ccsc2)C[C@H]1C(F)F

{"bond": "C1-C2", "length_angstrom": 1.530}
{"bond": "C2-C3", "length_angstrom": 1.531}
{"bond": "C2-C4", "length_angstrom": 1.528}
{"bond": "C2-C5", "length_angstrom": 1.538}
{"bond": "C5-N6", "length_angstrom": 1.461}
{"bond": "N6-C7", "length_angstrom": 1.480}
{"bond": "C7-N8", "length_angstrom": 1.435}
{"bond": "N8-C9", "length_angstrom": 1.400}
{"bond": "C9:C10", "length_angstrom": 1.429}
{"bond": "C10:C11", "length_angstrom": 1.363}
{"bond": "C11:S12", "length_angstrom": 1.709}
{"bond": "S12:C13", "length_angstrom": 1.716}
{"bond": "C7-C14", "length_angstrom": 1.551}
{"bond": "C14-C15", "length_angstrom": 1.535}
{"bond": "C15-C16", "length_angstrom": 1.508}
{"bond": "C16-F17", "length_angstrom": 1.370}
{"bond": "C16-F18", "length_angstrom": 1.362}
{"bond": "C15-C5", "length_angstrom": 1.550}
{"bond": "C13:C9", "length_angstrom": 1.370}

{"angle": "C1-C2-C3", "value_degrees": 107.8}
{"angle": "C1-C2-C4", "value_degrees": 110.1}
{"angle": "C1-C2-C5", "value_degrees": 113.6}
{"angle": "C3-C2-C4", "value_degrees": 108.4}
{"angle": "C3-C2-C5", "value_degrees": 107.4}
{"angle": "C4-C2-C5", "value_degrees": 109.4}
{"angle": "C2-C5-N6", "value_degrees": 113.5}
{"angle": "C2-C5-C15", "value_degrees": 121.4}
{"angle": "N6-C5-C15", "value_degrees": 105.7}
{"angle": "C5-N6-C7", "value_degrees": 106.0}
{"angle": "N6-C7-N8", "value_degrees": 114.0}
{"angle": "N6-C7-C14", "value_degrees": 106.8}
{"angle": "N8-C7-C14", "value_degrees": 111.0}
{"angle": "C7-N8-C9", "value_degrees": 118.9}